# Bond strengths of NC(=O)CCC=O, calculated (isolated molecules, 298.15 K, ±1.8 kJ/mol)

{"bond": "C-N", "radicals_formed": "amino radical ([NH2]) + O=[C]CCC=O", "bond_dissociation_enthalpy_kj_per_mol": 418}
{"bond": "C-C", "radicals_formed": "N[C]=O + [CH2]CC=O", "bond_dissociation_enthalpy_kj_per_mol": 370}
{"bond": "C-C", "radicals_formed": "[CH2]C(N)=O + [CH2]C=O", "bond_dissociation_enthalpy_kj_per_mol": 339}
{"bond": "C-C", "radicals_formed": "[CH2]CC(N)=O + formyl radical ([CH]=O)", "bond_dissociation_enthalpy_kj_per_mol": 357}
{"bond": "N-H", "radicals_formed": "[NH]C(=O)CCC=O + hydrogen atom ([H])", "bond_dissociation_enthalpy_kj_per_mol": 469}
{"bond": "C-H", "radicals_formed": "NC(=O)[CH]CC=O + hydrogen atom ([H])", "bond_dissociation_enthalpy_kj_per_mol": 400}
{"bond": "C-H", "radicals_formed": "NC(=O)C[CH]C=O + hydrogen atom ([H])", "bond_dissociation_enthalpy_kj_per_mol": 377}
{"bond": "C-H", "radicals_formed": "NC(=O)CC[C]=O + hydrogen atom ([H])", "bond_dissociation_enthalpy_kj_per_mol": 378}